Reaction enthalpies from bond strengths (computed, gas phase, 298.15 K, bond dissociation enthalpies in kJ/mol, machine-learned potential, ±2 kJ/mol)

CC(=O)Nc1nn[nH]n1 + O → CO + O=CNc1nn[nH]n1; broken C-C in CC(=O)Nc1nn[nH]n1 376.1, O-H in O 496.4; formed C-O in CO 384.1, C-H in O=CNc1nn[nH]n1 402.3; ΔH 872.5 - 786.4 = 86.1 kJ/mol